Conformers (calculated, isolated molecules, atoms numbered as in the SMILES, hydrogens last, ±0.004 eV)

**CC(=C=O)CC(F)(F)F**

| conformer | shape | ΔE (eV) |
| --- | --- | --- |
| 1 | C1-C2-C5-C6 -79°; C2-C5-C6-F7 58° | 0.000 |
| 2 | C1-C2-C5-C6 179°; C2-C5-C6-F7 61° | 0.077 |

14
CC(=C=O)CC(F)(F)F conformer 1, 0.000 eV
C 0.3798 1.7078 -0.3189
C 0.6291 0.3672 0.3255
C 1.2148 0.3030 1.5020
O 1.7463 0.2537 2.5361
C 0.2329 -0.9110 -0.3577
C -1.2385 -1.2296 -0.2358
F -2.0106 -0.2528 -0.7287
F -1.5372 -2.3470 -0.9103
F -1.6036 -1.4212 1.0339
H 0.8098 2.5132 0.2721
H 0.8370 1.7364 -1.3087
H -0.6856 1.8998 -0.4317
H 0.4581 -0.8501 -1.4231
H 0.7675 -1.7695 0.0451

14
CC(=C=O)CC(F)(F)F conformer 2, 0.077 eV
C 1.1497 0.0406 -1.6689
C 0.5893 0.1650 -0.2751
C 1.3393 0.6782 0.6745
O 2.0299 1.1357 1.4918
C -0.8147 -0.3170 -0.0393
C -1.3111 -0.1771 1.3736
F -1.3198 1.0976 1.7802
F -2.5610 -0.6387 1.4810
F -0.5570 -0.8613 2.2417
H 1.1784 -1.0046 -1.9796
H 0.5302 0.5877 -2.3807
H 2.1601 0.4375 -1.7281
H -0.8990 -1.3744 -0.2974
H -1.5142 0.2309 -0.6736

**CP(C)[C@H](N[C@H]1CCNCS1)[C@H]1CCC[C@@H]2C[C@H](CO)C[C@H]2CC1**

| conformer | shape | ΔE (eV) |
| --- | --- | --- |
| 1 | C1-P2-C4-N5 -64°; P2-C4-N5-C6 156°; C4-N5-C6-C7 163°; P2-C4-C12-C13 -70°; C17-C18-C19-O20 180°; N5 on C6 equatorial | 0.000 |
| 2 | C1-P2-C4-N5 -172°; P2-C4-N5-C6 99°; C4-N5-C6-C7 93°; P2-C4-C12-C13 65°; C17-C18-C19-O20 61°; N5 on C6 equatorial | 0.067 |
| 3 | C1-P2-C4-N5 43°; P2-C4-N5-C6 63°; C4-N5-C6-C7 79°; P2-C4-C12-C13 73°; C17-C18-C19-O20 -60°; N5 on C6 equatorial | 0.212 |
| 4 | C1-P2-C4-N5 -62°; P2-C4-N5-C6 116°; C4-N5-C6-C7 74°; P2-C4-C12-C13 -68°; C17-C18-C19-O20 -57°; N5 on C6 equatorial | 0.225 |
| 5 | C1-P2-C4-N5 -175°; P2-C4-N5-C6 -56°; C4-N5-C6-C7 119°; P2-C4-C12-C13 63°; C17-C18-C19-O20 -57°; N5 on C6 equatorial | 0.265 |

**CP(C)[C@H](N[C@H]1CCNCS1)[C@H]1CCC[C@@H]2C[C@@H](CO)C[C@H]2CC1**

| conformer | shape | ΔE (eV) |
| --- | --- | --- |
| 1 | C1-P2-C4-N5 -167°; P2-C4-N5-C6 68°; C4-N5-C6-C7 71°; P2-C4-C12-C13 82°; C17-C18-C19-O20 -64°; N5 on C6 equatorial | 0.000 |
| 2 | C1-P2-C4-N5 -178°; P2-C4-N5-C6 148°; C4-N5-C6-C7 165°; P2-C4-C12-C13 -82°; C17-C18-C19-O20 179°; N5 on C6 axial | 0.119 |
| 3 | C1-P2-C4-N5 -44°; P2-C4-N5-C6 164°; C4-N5-C6-C7 -47°; P2-C4-C12-C13 -62°; C17-C18-C19-O20 59°; N5 on C6 equatorial | 0.126 |
| 4 | C1-P2-C4-N5 38°; P2-C4-N5-C6 165°; C4-N5-C6-C7 -177°; P2-C4-C12-C13 -60°; C17-C18-C19-O20 53° | 0.150 |
| 5 | C1-P2-C4-N5 -53°; P2-C4-N5-C6 -177°; C4-N5-C6-C7 -174°; P2-C4-C12-C13 -69°; C17-C18-C19-O20 179° | 0.169 |

**C[Si](C)(C)[C@@H]1CC[C@@H](O)CC1**

| conformer | shape | ΔE (eV) |
| --- | --- | --- |
| 1 | C1-Si2-C5-C6 -177°; C7-C8-O9-H27 -57°; Si2 on C5 equatorial; O9 on C8 equatorial | 0.000 |
| 2 | C1-Si2-C5-C6 -57°; C7-C8-O9-H27 63°; Si2 on C5 equatorial; O9 on C8 equatorial | 0.008 |
| 3 | C1-Si2-C5-C6 69°; C7-C8-O9-H27 -175° | 0.255 |
| 4 | C1-Si2-C5-C6 -52°; C7-C8-O9-H27 -58° | 0.262 |

**O=C(Oc1c[nH]cc1C(F)(F)F)c1ccccn1**

| conformer | shape | ΔE (eV) |
| --- | --- | --- |
| 1 | O1-C2-O3-C4 1°; C2-O3-C4-C5 -2°; C7-C8-C9-F10 1°; O1-C2-C13-C14 -1° | 0.000 |
| 2 | O1-C2-O3-C4 1°; C2-O3-C4-C5 0°; C7-C8-C9-F10 -120°; O1-C2-C13-C14 -175° | 0.002 |
| 3 | O1-C2-O3-C4 -1°; C2-O3-C4-C5 119°; C7-C8-C9-F10 -84°; O1-C2-C13-C14 9° | 0.086 |
| 4 | O1-C2-O3-C4 -3°; C2-O3-C4-C5 114°; C7-C8-C9-F10 -87°; O1-C2-C13-C14 175° | 0.143 |

**FCc1cccc(/C=C/c2ccc(Cl)cc2)c1**

| conformer | shape | ΔE (eV) |
| --- | --- | --- |
| 1 | F1-C2-C3-C4 -176°; C6-C7-C8-C9 179°; C8-C9-C10-C11 -179° | 0.000 |
| 2 | F1-C2-C3-C4 -158°; C6-C7-C8-C9 -178°; C8-C9-C10-C11 -173° | 0.003 |
| 3 | F1-C2-C3-C4 175°; C6-C7-C8-C9 -8°; C8-C9-C10-C11 -10° | 0.008 |
| 4 | F1-C2-C3-C4 4°; C6-C7-C8-C9 8°; C8-C9-C10-C11 -168° | 0.011 |
| 5 | F1-C2-C3-C4 18°; C6-C7-C8-C9 -170°; C8-C9-C10-C11 10° | 0.013 |